Relaxed molecules: computed positions (Å); atoms in no particular order

Positions:
O1 -0.605 1.765 0.900
F2 -2.785 1.680 1.377
C3 -2.844 -1.019 -1.881
H4 1.319 1.908 -0.730
C5 -1.992 -0.977 -0.651
C6 1.708 0.940 -0.449
H7 -0.901 -0.225 1.392
C8 3.008 0.581 -0.779
H9 -3.348 -1.978 -1.940
C10 -0.517 0.390 0.580
H11 4.518 -0.941 -0.663
H12 3.633 1.272 -1.326
H13 -3.571 -0.211 -1.846
F14 -1.600 3.411 1.872
F15 -1.369 1.579 2.979
C16 1.400 -1.195 0.635
C17 2.703 -1.552 0.302
H18 3.087 -2.517 0.595
H19 0.763 -1.882 1.175
O20 -1.342 0.209 -0.570
H21 -2.220 -0.866 -2.759
O22 -1.877 -1.854 0.163
C23 -1.580 2.097 1.767
C24 3.506 -0.665 -0.404
C25 0.905 0.050 0.261

SMILES: CC(=O)O[C@H](OC(F)(F)F)c1ccccc1


Positions:
H1 -0.507 0.128 -1.797
C2 0.237 0.088 -1.010
H3 -1.067 0.714 0.635
Cl4 1.126 1.633 -1.009
O5 0.469 0.317 2.362
N6 0.646 -0.335 1.368
Br7 -1.438 -1.739 0.315
H8 0.948 -0.709 -1.201
C9 -0.414 -0.100 0.334

SMILES: O=N[C@H](Br)CCl